Relaxed molecules, calculated positions (bohr). Atoms in the order of the SMILES, hydrogens last

CP(C)[SiH2]OCCl

17
CP(C)[SiH2]OCCl
C -3.249 2.970 -0.559
P -1.577 0.934 -2.859
C -2.624 -2.210 -1.763
Si 2.250 1.128 -1.145
O 2.272 0.592 1.956
C 3.656 -1.282 3.104
Cl 2.168 -4.336 2.810
H -2.969 2.357 1.387
H -5.259 2.928 -0.993
H -2.598 4.914 -0.754
H -4.602 -2.443 -2.280
H -1.537 -3.673 -2.720
H -2.419 -2.452 0.270
H 3.982 -0.716 -2.334
H 3.213 3.718 -1.516
H 5.526 -1.517 2.281
H 3.767 -0.911 5.115

Angles: C1–P2–C3 100°, C1–P2–Si4 98°, C3–P2–Si4 101°, P2–Si4–O5 114°, Si4–O5–C6 124°, O5–C6–Cl7 112°

C[S@](=O)C(=S)CBr

12
C[S@](=O)C(=S)CBr
C 3.124 -0.981 -1.385
S 1.912 -0.150 1.692
O 0.845 -2.468 2.824
C -0.692 1.788 0.539
S -0.116 4.548 -0.613
C -3.239 0.675 0.973
Br -3.981 -1.556 -1.865
H 3.573 0.745 -2.406
H 1.707 -2.105 -2.356
H 4.823 -2.080 -1.036
H -4.694 2.113 0.993
H -3.267 -0.528 2.637

Angles: C1–S2–O3 107°, C1–S2–C4 96°, O3–S2–C4 108°, S2–C4–S5 120°, S2–C4–C6 114°, S5–C4–C6 126°, C4–C6–Br7 108°

CC/C=C/C=C/c1ccncc1

25
CC/C=C/C=C/c1ccncc1
C 5.188 6.592 3.590
C 5.729 4.422 1.766
C 3.372 3.409 0.589
C 2.547 1.026 0.832
C 0.241 0.102 -0.312
C -0.575 -2.292 -0.075
C -2.867 -3.352 -1.193
C -3.423 -5.908 -0.844
C -5.593 -6.927 -1.911
N -7.235 -5.601 -3.289
C -6.700 -3.152 -3.619
C -4.588 -1.959 -2.634
H 4.244 8.147 2.621
H 6.930 7.320 4.409
H 3.963 5.967 5.121
H 6.997 5.095 0.281
H 6.710 2.898 2.748
H 2.249 4.729 -0.514
H 3.645 -0.310 1.935
H -0.836 1.452 -1.417
H 0.551 -3.599 1.034
H -2.171 -7.095 0.255
H -6.032 -8.907 -1.646
H -8.045 -2.089 -4.737
H -4.308 0.032 -2.988

Angles: C1–C2–C3 112°, C2–C3–C4 125°, C3–C4–C5 124°, C4–C5–C6 123°, C5–C6–C7 126°, C6–C7–C8 120°, C6–C7–C12 124°, C8–C7–C12 116°, C7–C8–C9 120°, C8–C9–N10 124°, C9–N10–C11 116°, N10–C11–C12 124°, C7–C12–C11 119°

C3=C4 E: C2 and C5 on opposite sides
C5=C6 E: C4 and C7 on opposite sides